## Acidities (computed, isolated molecules, 298.15 K, ±2 kJ/mol)

### CC(=O)Cc1cc(CF)n[nH]1

ion formed: atom | deprotonation enthalpy (kJ/mol)
CC(=O)[CH-]c1cc(CF)n[nH]1: C | 1410
CC(=O)Cc1cc(CF)n[n-]1: N | 1427
[CH2-]C(=O)Cc1cc(CF)n[nH]1: C | 1459

### CC(=O)Cc1cc(N(C)C)n[nH]1

CC(=O)[CH-]c1cc(N(C)C)n[nH]1: C | 1428
CC(=O)Cc1cc(N(C)C)n[n-]1: N | 1452
[CH2-]C(=O)Cc1cc(N(C)C)n[nH]1: C | 1476

### CC(=O)Cc1cc(Oc2ccccc2)[nH]n1

CC(=O)Cc1cc(Oc2ccccc2)[n-]n1: N | 1413
CC(=O)[CH-]c1cc(Oc2ccccc2)[nH]n1: C | 1470
[CH2-]C(=O)Cc1cc(Oc2ccccc2)[nH]n1: C | 1517

### CC(=O)Cc1cc([Si](C)(C)C)[nH]n1

CC(=O)Cc1cc([Si](C)(C)C)[n-]n1: N | 1439
CC(=O)[CH-]c1cc([Si](C)(C)C)[nH]n1: C | 1483
[CH2-]C(=O)Cc1cc([Si](C)(C)C)[nH]n1: C | 1528

### CC(=O)Nc1cc(-c2ccccc2)n[nH]1

CC(=O)[N-]c1cc(-c2ccccc2)n[nH]1: N | 1401
CC(=O)Nc1cc(-c2ccccc2)n[n-]1: N | 1422
[CH2-]C(=O)Nc1cc(-c2ccccc2)n[nH]1: C | 1492

### CC(=O)Nc1cc(Br)[nH]n1

CC(=O)Nc1cc(Br)[n-]n1: N | 1406
CC(=O)[N-]c1cc(Br)[nH]n1: N | 1456
[CH2-]C(=O)Nc1cc(Br)[nH]n1: C | 1536